Conformers (computed, gas phase, atoms numbered as in the SMILES, hydrogens last, from a machine-learned potential, ±0.4 kJ/mol):

CCC(=O)[C@]1(C(F)F)C[C@@](Br)(CCO)C[C@@](C#N)(CCO)OS1:

| conformer | shape | relative energy (kJ/mol) |
| --- | --- | --- |
| 1 | C1-C2-C3-O4 -104°; C2-C3-C5-C6 -111°; C3-C5-C6-F7 61°; C9-C10-C12-C13 -73°; C10-C12-C13-O14 62°; hydrogen bond O14-H···O4 2.20 Å; hydrogen bond O21-H···O22 2.13 Å | 0.0 |
| 2 | C1-C2-C3-O4 57°; C2-C3-C5-C6 75°; C3-C5-C6-F7 -68°; C9-C10-C12-C13 -52°; C10-C12-C13-O14 75°; hydrogen bond O21-H···O22 2.10 Å | 4.5 |
| 3 | C1-C2-C3-O4 -95°; C2-C3-C5-C6 -115°; C3-C5-C6-F7 177°; C9-C10-C12-C13 75°; C10-C12-C13-O14 -55°; hydrogen bond O21-H···O22 2.08 Å | 11.0 |
| 4 | C1-C2-C3-O4 1°; C2-C3-C5-C6 -107°; C3-C5-C6-F7 59°; C9-C10-C12-C13 176°; C10-C12-C13-O14 170° | 14.4 |
| 5 | C1-C2-C3-O4 -104°; C2-C3-C5-C6 -99°; C3-C5-C6-F7 179°; C9-C10-C12-C13 76°; C10-C12-C13-O14 -57° | 18.3 |

CC(=O)c1[nH]cc2ccncc12:

| conformer | shape | relative energy (kJ/mol) |
| --- | --- | --- |
| 1 | C1-C2-C4-N5 -180° | 0.0 |
| 2 | C1-C2-C4-N5 0° | 17.0 |

CO[C@H](C(=O)O)C(C)(C)[C@@H]1CNCN1/C=N/O:

| conformer | shape | relative energy (kJ/mol) |
| --- | --- | --- |
| 1 | C1-O2-C3-C4 -63°; O2-C3-C4-O5 -39°; C3-C4-O6-H22 178°; O2-C3-C7-C8 170°; C3-C7-C10-C11 62°; hydrogen bond N12-H···O2 2.26 Å | 0.0 |
| 2 | C1-O2-C3-C4 -63°; O2-C3-C4-O5 138°; C3-C4-O6-H22 180°; O2-C3-C7-C8 169°; C3-C7-C10-C11 62°; hydrogen bond N12-H···O2 2.27 Å | 2.3 |
| 3 | C1-O2-C3-C4 -73°; O2-C3-C4-O5 139°; C3-C4-O6-H22 3°; O2-C3-C7-C8 61°; C3-C7-C10-C11 51°; hydrogen bond O6-H···O2 2.11 Å; hydrogen bond N12-H···O5 2.14 Å | 2.6 |
| 4 | C1-O2-C3-C4 -68°; O2-C3-C4-O5 -29°; C3-C4-O6-H22 178°; O2-C3-C7-C8 -166°; C3-C7-C10-C11 -67° | 5.5 |
| 5 | C1-O2-C3-C4 -62°; O2-C3-C4-O5 -36°; C3-C4-O6-H22 16°; O2-C3-C7-C8 -51°; C3-C7-C10-C11 50°; hydrogen bond O6-H···N12 1.82 Å | 6.1 |